Calculated positions (Å) and forces (kJ/mol/Å, ±0.9), distorted molecules. Atoms in the order of the SMILES, hydrogens last

# CC(=O)/C=C/C=C/C=O

Energy above the relaxed shape: 356.2 kJ/mol

Positions:
C1 -1.239 1.388 2.409
C2 -0.606 2.259 1.218
O3 -0.571 3.390 1.238
C4 -0.075 1.348 0.197
C5 0.031 0.076 -0.185
C6 0.580 -0.660 -1.109
C7 0.737 -1.972 -1.222
C8 1.349 -2.607 -2.360
O9 1.301 -3.812 -2.489
H10 -2.076 0.757 2.053
H11 -0.573 0.661 2.870
H12 -1.527 1.980 3.017
H13 0.507 2.010 -0.718
H14 -0.343 -0.503 0.785
H15 0.963 -0.203 -1.994
H16 0.150 -2.668 -0.474
H17 1.659 -1.810 -3.160

Forces:
C1 305.4 -635.5 -793.6
C2 -125.9 -973.7 256.0
O3 40.3 679.1 -46.0
C4 364.6 401.0 -670.9
C5 -451.2 58.2 995.0
C6 291.8 -160.3 -540.6
C7 -229.2 -243.7 307.3
C8 -67.7 68.1 -109.9
O9 68.5 39.4 -51.9
H10 26.4 52.2 -11.4
H11 47.8 23.7 -20.4
H12 -367.9 712.0 765.8
H13 -157.3 -100.2 230.0
H14 34.1 5.1 -203.4
H15 49.1 108.1 -49.5
H16 158.9 117.1 -132.2
H17 12.3 -150.7 75.5

# CO[C@@H]1C(=O)NC(=O)[C@H]1Oc1ccccc1

Energy above the relaxed shape: 123.6 kJ/mol

Positions:
C1 2.534 1.806 0.186
O2 1.338 1.487 0.818
C3 0.179 1.551 0.137
C4 -0.409 2.949 0.029
O5 0.143 3.867 -0.483
N6 -1.512 2.950 0.678
C7 -1.998 1.739 1.113
O8 -2.981 1.623 1.712
C9 -0.896 0.768 0.749
O10 -1.603 -0.243 0.074
C11 -0.850 -1.335 -0.231
C12 0.497 -1.561 0.254
C13 1.114 -2.765 -0.108
C14 0.474 -3.749 -0.872
C15 -0.804 -3.511 -1.318
C16 -1.467 -2.332 -0.995
H17 2.685 1.190 -0.683
H18 3.314 1.844 0.936
H19 2.396 2.884 -0.171
H20 0.324 1.140 -0.890
H21 -2.162 3.817 0.751
H22 -0.539 0.411 1.717
H23 1.068 -0.874 0.791
H24 2.156 -2.901 0.241
H25 0.994 -4.653 -1.227
H26 -1.339 -4.222 -1.971
H27 -2.551 -2.182 -1.299

Forces:
C1 -70.4 317.9 -89.6
O2 59.1 -87.7 267.3
C3 -14.4 -50.4 -374.0
C4 343.4 -107.7 -104.9
O5 85.8 184.2 -102.4
N6 -584.2 346.4 176.5
C7 324.5 95.4 -119.0
O8 -330.3 -100.3 171.8
C9 -188.9 -131.3 256.0
O10 90.7 -1.9 -58.4
C11 144.6 -123.0 45.4
C12 -209.6 -129.8 -182.4
C13 62.1 -0.6 34.9
C14 96.1 -24.8 -28.9
C15 -108.8 -4.3 -59.0
C16 -145.0 55.6 -4.2
H17 45.6 -50.4 -17.9
H18 9.8 -55.7 -12.0
H19 61.8 -124.9 11.3
H20 -8.2 42.1 16.7
H21 170.2 -191.4 -16.0
H22 14.3 -36.1 8.6
H23 45.6 110.7 77.8
H24 -75.9 -7.7 -31.9
H25 -18.8 56.0 50.5
H26 45.7 29.9 51.7
H27 155.5 -10.1 31.9

# CC(=O)N[C@@H]1C=CCCC1

Energy above the relaxed shape: 36.5 kJ/mol

Positions:
C1 1.336 -1.595 2.804
C2 0.445 -0.530 2.292
O3 0.120 0.429 2.897
N4 -0.014 -0.739 0.967
C5 -0.827 0.258 0.341
C6 -1.592 -0.397 -0.761
C7 -1.326 -0.202 -2.047
C8 -0.283 0.701 -2.552
C9 0.767 1.064 -1.501
C10 0.042 1.468 -0.222
H11 1.359 -2.532 2.189
H12 1.003 -1.867 3.846
H13 2.368 -1.235 2.881
H14 0.272 -1.546 0.490
H15 -1.540 0.673 1.082
H16 -2.414 -1.077 -0.429
H17 -1.958 -0.731 -2.775
H18 0.231 0.239 -3.434
H19 -0.693 1.627 -2.955
H20 1.356 0.193 -1.272
H21 1.405 1.872 -1.815
H22 0.705 1.772 0.544
H23 -0.682 2.271 -0.428

Forces:
C1 48.3 -168.1 107.2
C2 -27.9 -196.2 -335.9
O3 -57.6 217.8 161.6
N4 47.5 91.9 263.0
C5 24.7 135.0 -64.3
C6 -86.4 -58.0 61.8
C7 -109.4 -65.3 -37.8
C8 162.2 22.5 -119.0
C9 -115.8 -4.6 57.1
C10 -165.2 -109.4 -27.5
H11 -16.1 88.3 44.3
H12 35.6 27.2 -103.7
H13 -26.1 6.5 -1.3
H14 23.6 -82.8 -66.1
H15 50.5 -29.4 -22.9
H16 75.7 51.0 -46.5
H17 35.1 31.2 22.2
H18 -39.6 19.8 59.1
H19 -33.4 4.9 2.7
H20 50.2 -35.1 -2.2
H21 29.5 14.6 -31.7
H22 63.7 39.8 76.4
H23 31.3 -1.6 3.2

# SCCCOc1ccccc1

Energy above the relaxed shape: 504.5 kJ/mol

Positions:
S1 -1.619 -3.353 -0.223
C2 -2.559 -1.729 -0.226
C3 -2.326 -1.040 0.970
C4 -0.884 -0.539 1.206
O5 -0.759 0.190 -0.045
C6 0.511 0.870 -0.137
C7 0.712 1.410 -1.502
C8 1.977 1.969 -1.831
C9 3.036 1.959 -0.770
C10 2.728 1.174 0.359
C11 1.639 0.689 0.906
H12 -0.564 -2.763 -0.636
H13 -3.678 -2.118 -0.214
H14 -2.357 -1.297 -1.166
H15 -3.187 0.021 0.902
H16 -2.637 -1.347 1.922
H17 -0.242 -1.452 1.190
H18 -0.922 0.216 2.064
H19 0.081 1.329 -2.329
H20 2.427 2.462 -2.507
H21 4.048 2.399 -0.807
H22 3.628 1.288 1.264
H23 1.308 0.146 1.784

Forces:
S1 -153.0 -25.2 28.5
C2 -321.3 -499.4 -97.6
C3 -95.9 629.8 252.6
C4 -252.0 93.7 -155.1
O5 341.0 139.2 102.0
C6 -6.7 -160.5 -149.4
C7 294.3 16.2 254.2
C8 30.9 -285.7 869.2
C9 -282.6 -171.7 -77.2
C10 729.4 300.0 383.3
C11 -712.6 -38.2 -383.0
H12 168.3 50.8 -60.6
H13 204.0 86.3 -30.6
H14 19.4 88.0 -58.2
H15 267.9 -240.6 11.8
H16 -85.7 -172.2 81.9
H17 4.1 107.1 63.4
H18 68.9 -142.9 -83.9
H19 -169.8 -30.6 -42.8
H20 128.8 313.4 -609.7
H21 -91.4 -24.8 -45.9
H22 -191.1 -66.1 -258.5
H23 105.1 33.6 5.7

# O=C(O)/C=C\C=N/C(F)F

Energy above the relaxed shape: 123.4 kJ/mol

Positions:
O1 2.479 -1.016 -0.214
C2 2.016 -1.079 0.738
O3 2.577 -1.594 1.949
C4 0.578 -0.666 1.227
C5 -0.286 -0.028 0.421
C6 -0.022 0.368 -0.968
N7 -0.847 0.937 -1.765
C8 -2.167 1.219 -1.310
F9 -2.154 2.104 -0.275
F10 -2.847 1.806 -2.310
H11 3.461 -1.851 1.658
H12 0.280 -0.902 2.239
H13 -1.249 0.226 0.841
H14 0.963 0.153 -1.359
H15 -2.721 0.332 -1.001

Forces:
O1 749.2 88.0 -1481.6
C2 -905.9 -95.6 1733.0
O3 34.0 29.9 -171.4
C4 91.3 1.8 -132.0
C5 -10.3 -1.4 18.5
C6 -13.5 -0.4 9.2
N7 8.4 -2.3 -1.9
C8 0.8 0.3 -1.8
F9 -0.5 0.5 -0.1
F10 1.0 -1.2 1.1
H11 20.6 -18.0 42.7
H12 30.7 -10.8 -4.4
H13 -3.6 3.9 -3.6
H14 -2.9 4.3 -8.0
H15 0.8 0.7 0.1

# COc1ccc(-c2ccc(C=O)cc2)cc1

Energy above the relaxed shape: 54.4 kJ/mol

Positions:
C1 4.273 -0.525 -3.077
O2 2.920 -0.260 -3.392
C3 2.049 -0.187 -2.353
C4 0.723 0.093 -2.690
C5 -0.238 0.189 -1.702
C6 0.089 0.005 -0.351
C7 -0.941 0.110 0.701
C8 -0.910 -0.733 1.821
C9 -1.872 -0.636 2.812
C10 -2.893 0.308 2.701
C11 -3.927 0.429 3.745
O12 -3.972 -0.249 4.747
C13 -2.937 1.148 1.591
C14 -1.969 1.052 0.600
C15 1.415 -0.274 -0.035
C16 2.397 -0.370 -1.018
H17 4.803 -0.535 -4.023
H18 4.382 -1.495 -2.589
H19 4.688 0.254 -2.434
H20 0.469 0.220 -3.732
H21 -1.265 0.384 -1.980
H22 -0.136 -1.484 1.896
H23 -1.856 -1.288 3.674
H24 -4.690 1.205 3.555
H25 -3.726 1.886 1.511
H26 -1.994 1.726 -0.245
H27 1.703 -0.397 1.001
H28 3.620 -0.616 -0.671

Forces:
C1 3.3 1.3 0.1
O2 -0.8 1.1 -0.7
C3 30.4 -5.1 0.1
C4 -5.0 -0.4 7.1
C5 -0.4 -0.5 0.4
C6 -2.9 1.7 -7.3
C7 1.0 0.1 -0.1
C8 -1.1 -0.1 0.8
C9 1.0 -2.1 1.1
C10 1.3 1.7 -3.7
C11 -0.6 2.0 -0.4
O12 -0.4 -1.6 1.6
C13 1.7 -2.5 1.8
C14 -1.5 2.0 -0.1
C15 22.9 -5.5 11.6
C16 340.5 -69.1 105.0
H17 -0.3 0.3 -3.5
H18 0.7 1.6 -1.4
H19 -0.7 -3.6 -3.7
H20 1.6 -0.1 -1.0
H21 0.8 -0.1 -0.4
H22 0.8 -0.3 0.3
H23 -0.1 1.2 -1.2
H24 -0.3 -0.2 0.3
H25 -0.4 0.3 -0.4
H26 0.2 -0.8 0.7
H27 -1.6 0.5 -0.1
H28 -390.3 78.2 -106.7

# CC(=O)[C@H]1C=C[C@@H](c2ccc(C#N)cc2)C=C1

Energy above the relaxed shape: 742.1 kJ/mol

Positions:
C1 -3.258 2.726 -0.562
C2 -1.828 2.230 -0.744
O3 -1.348 1.613 -1.664
C4 -0.842 2.430 0.514
C5 -1.321 1.344 1.430
C6 -0.281 0.374 1.823
C7 1.004 0.260 1.156
C8 1.105 -1.020 0.520
C9 0.565 -1.143 -0.909
C10 0.666 -2.201 -1.574
C11 1.215 -3.304 -1.073
C12 1.495 -4.618 -1.776
N13 1.494 -5.590 -2.409
C14 1.878 -3.394 0.189
C15 1.809 -2.306 0.906
C16 1.523 1.516 0.421
C17 0.609 2.624 0.215
H18 -3.794 2.405 -1.415
H19 -3.604 2.539 0.328
H20 -3.101 3.792 -0.654
H21 -1.121 3.384 0.809
H22 -2.136 1.386 1.860
H23 -0.662 -0.298 2.515
H24 1.881 0.151 1.978
H25 0.082 -0.238 -1.231
H26 0.185 -2.360 -2.578
H27 2.363 -4.208 0.366
H28 2.258 -2.070 1.943
H29 2.307 1.506 0.161
H30 0.855 3.239 -0.542

Forces:
C1 378.1 127.2 -471.7
C2 210.5 -84.3 119.0
O3 -104.3 24.6 -74.3
C4 -153.0 -2.6 -127.4
C5 1298.6 -260.2 -257.1
C6 -509.7 453.3 -182.5
C7 397.6 152.9 333.0
C8 36.9 -560.6 -629.4
C9 26.4 749.3 775.2
C10 -176.2 -520.3 -650.9
C11 374.9 -563.5 152.9
C12 -178.3 213.7 -42.9
N13 39.3 -14.7 19.5
C14 -364.6 306.3 -416.7
C15 -63.4 780.2 503.7
C16 -2187.4 225.8 559.0
C17 165.7 -737.4 159.6
H18 -94.4 -45.0 -42.1
H19 -203.9 -123.5 447.0
H20 -33.4 55.2 4.1
H21 -107.3 179.8 139.3
H22 -763.6 23.1 393.0
H23 7.2 -155.9 112.9
H24 -177.3 22.3 -82.4
H25 -18.0 7.2 -51.3
H26 59.6 65.0 87.2
H27 276.2 -451.7 156.5
H28 -27.0 -128.0 -146.2
H29 1803.6 -4.6 -603.4
H30 87.3 266.2 -183.6

# O=C(CB(O)O)[C@@H](O)[C@@H]1CO1

Energy above the relaxed shape: 737.0 kJ/mol

Positions:
O1 -2.196 -1.237 -0.350
C2 -1.039 -0.639 0.330
C3 -1.178 0.547 0.992
B4 -1.216 1.688 -0.009
O5 -2.371 2.052 -0.441
O6 -0.039 2.496 -0.252
C7 0.351 -1.269 0.081
O8 0.101 -2.511 -0.769
C9 1.233 -0.567 -0.798
C10 2.647 -0.644 -0.143
O11 1.914 0.529 0.386
H12 -0.339 0.722 1.818
H13 -2.231 0.476 1.490
H14 -3.187 1.469 -0.311
H15 0.574 2.337 0.165
H16 0.761 -1.614 1.134
H17 -0.999 -2.621 -1.060
H18 0.981 -0.133 -1.714
H19 3.299 0.013 -0.969
H20 3.085 -1.267 0.416

Forces:
O1 609.8 298.4 361.6
C2 -415.7 -600.7 -559.3
C3 -51.6 87.8 573.9
B4 396.8 253.8 51.7
O5 -409.0 29.0 -179.9
O6 -2009.1 329.8 -1177.2
C7 -402.2 -406.3 19.9
O8 -297.7 26.3 -4.0
C9 434.0 91.0 549.6
C10 -316.0 1011.5 -887.2
O11 -63.3 -257.6 -137.3
H12 -161.4 -43.7 -173.3
H13 179.2 48.0 -60.1
H14 219.5 109.0 -19.6
H15 1739.2 -491.9 1170.4
H16 -48.1 85.1 -218.8
H17 408.6 131.0 173.9
H18 -11.7 48.9 -105.1
H19 -55.3 -263.9 208.2
H20 254.0 -485.7 412.3